**Bonds broken and formed, calculated (gas phase, 298.15 K, bond dissociation enthalpies in kJ/mol, ±2 kJ/mol)**

O=CCC(=O)C1CCC1 + hydrogen fluoride, F → O=CCF + formylcyclobutane, O=CC1CCC1: ΔH 86.3 kJ/mol
  broken: C-C in O=CCC(=O)C1CCC1 315.3, F-H in hydrogen fluoride, F 570.3
  formed: C-F in O=CCF 428.0, C-H in formylcyclobutane, O=CC1CCC1 371.3

COC(C)(O)C=O + water, O → hydrogen peroxide, OO + COC(C)C=O: ΔH 307.7 kJ/mol
  broken: O-C in COC(C)(O)C=O 357.5, O-H in water, O 496.4
  formed: O-O in hydrogen peroxide, OO 209.5, C-H in COC(C)C=O 336.7

Cc1nnn(C)n1 + hydrogen peroxide, OO → Cn1nnc(CO)n1 + water, O: ΔH -246.5 kJ/mol
  broken: C-H in Cc1nnn(C)n1 392.7, O-O in hydrogen peroxide, OO 209.5
  formed: C-O in Cn1nnc(CO)n1 352.3, H-O in water, O 496.4

CC(=O)OCC(=N)N + chlorine, ClCl → hydrogen chloride, Cl + N=C(N)COC(=O)CCl: ΔH -93.5 kJ/mol
  broken: H-C in CC(=O)OCC(=N)N 412.8, Cl-Cl in chlorine, ClCl 242.0
  formed: H-Cl in hydrogen chloride, Cl 431.1, C-Cl in N=C(N)COC(=O)CCl 317.2